## Conformers (calculated, isolated molecules, atoms numbered as in the SMILES, hydrogens last, ±0.004 eV)

### NC(=O)CNC(=O)c1cccc(Br)c1

conformer: shape | ΔE (eV)
1: H15-N1-C2-O3 4°; N1-C2-C4-N5 68°; C2-C4-N5-C6 -82°; C4-N5-C6-O7 1°; N5-C6-C8-C9 -156°; hydrogen bond N1-H···O7 2.03 Å | 0.000
2: H15-N1-C2-O3 -5°; N1-C2-C4-N5 -69°; C2-C4-N5-C6 83°; C4-N5-C6-O7 -1°; N5-C6-C8-C9 -22°; hydrogen bond N1-H···O7 2.04 Å | 0.002
3: H15-N1-C2-O3 5°; N1-C2-C4-N5 69°; C2-C4-N5-C6 -84°; C4-N5-C6-O7 1°; N5-C6-C8-C9 -25°; hydrogen bond N1-H···O7 2.05 Å | 0.010
4: H15-N1-C2-O3 179°; N1-C2-C4-N5 -176°; C2-C4-N5-C6 -173°; C4-N5-C6-O7 -3°; N5-C6-C8-C9 16° | 0.014
5: H15-N1-C2-O3 0°; N1-C2-C4-N5 175°; C2-C4-N5-C6 173°; C4-N5-C6-O7 3°; N5-C6-C8-C9 164° | 0.016

### NC(=O)CNC(=O)c1cccc(C(=O)O)c1

1: H17-N1-C2-O3 5°; N1-C2-C4-N5 68°; C2-C4-N5-C6 -83°; C4-N5-C6-O7 3°; N5-C6-C8-C9 -162°; hydrogen bond N1-H···O7 2.03 Å | 0.000
2: H17-N1-C2-O3 177°; N1-C2-C4-N5 67°; C2-C4-N5-C6 -84°; C4-N5-C6-O7 2°; N5-C6-C8-C9 162°; hydrogen bond N1-H···O7 2.04 Å | 0.010
3: H17-N1-C2-O3 4°; N1-C2-C4-N5 69°; C2-C4-N5-C6 -83°; C4-N5-C6-O7 1°; N5-C6-C8-C9 25°; hydrogen bond N1-H···O7 2.04 Å | 0.027
4: H17-N1-C2-O3 -178°; N1-C2-C4-N5 -176°; C2-C4-N5-C6 -171°; C4-N5-C6-O7 -3°; N5-C6-C8-C9 -163° | 0.031
5: H17-N1-C2-O3 2°; N1-C2-C4-N5 -176°; C2-C4-N5-C6 -172°; C4-N5-C6-O7 -3°; N5-C6-C8-C9 17° | 0.039

### NC(=O)CNC(=O)c1cccc(C(F)(F)F)c1

1: H18-N1-C2-O3 176°; N1-C2-C4-N5 69°; C2-C4-N5-C6 -83°; C4-N5-C6-O7 1°; N5-C6-C8-C9 -156°; hydrogen bond N1-H···O7 2.04 Å | 0.000
2: H18-N1-C2-O3 1°; N1-C2-C4-N5 -176°; C2-C4-N5-C6 -172°; C4-N5-C6-O7 -3°; N5-C6-C8-C9 -164° | 0.006
3: H18-N1-C2-O3 -177°; N1-C2-C4-N5 -68°; C2-C4-N5-C6 84°; C4-N5-C6-O7 -1°; N5-C6-C8-C9 -157°; hydrogen bond N1-H···O7 2.05 Å | 0.007
4: H18-N1-C2-O3 -2°; N1-C2-C4-N5 176°; C2-C4-N5-C6 173°; C4-N5-C6-O7 3°; N5-C6-C8-C9 -16° | 0.009
5: H18-N1-C2-O3 5°; N1-C2-C4-N5 71°; C2-C4-N5-C6 -84°; C4-N5-C6-O7 1°; N5-C6-C8-C9 -24°; hydrogen bond N1-H···O7 2.06 Å | 0.016

### NC(=O)CNC(=O)c1cccc(CO)c1

1: H16-N1-C2-O3 -5°; N1-C2-C4-N5 -69°; C2-C4-N5-C6 82°; C4-N5-C6-O7 -1°; N5-C6-C8-C9 159°; hydrogen bond N1-H···O7 2.02 Å | 0.000
2: H16-N1-C2-O3 176°; N1-C2-C4-N5 68°; C2-C4-N5-C6 -83°; C4-N5-C6-O7 1°; N5-C6-C8-C9 21°; hydrogen bond N1-H···O7 2.03 Å | 0.005
3: H16-N1-C2-O3 5°; N1-C2-C4-N5 67°; C2-C4-N5-C6 -83°; C4-N5-C6-O7 2°; N5-C6-C8-C9 -162°; hydrogen bond N1-H···O7 2.02 Å | 0.010
4: H16-N1-C2-O3 176°; N1-C2-C4-N5 68°; C2-C4-N5-C6 -84°; C4-N5-C6-O7 2°; N5-C6-C8-C9 -25°; hydrogen bond N1-H···O7 2.04 Å | 0.014
5: H16-N1-C2-O3 7°; N1-C2-C4-N5 72°; C2-C4-N5-C6 -82°; C4-N5-C6-O7 -1°; N5-C6-C8-C9 20°; hydrogen bond N1-H···O7 2.03 Å | 0.027

### NC(=O)CNC(=O)c1cccc(S)c1

1: H15-N1-C2-O3 -4°; N1-C2-C4-N5 -68°; C2-C4-N5-C6 83°; C4-N5-C6-O7 -1°; N5-C6-C8-C9 -23°; hydrogen bond N1-H···O7 2.03 Å | 0.000
2: H15-N1-C2-O3 175°; N1-C2-C4-N5 69°; C2-C4-N5-C6 -84°; C4-N5-C6-O7 2°; N5-C6-C8-C9 -24°; hydrogen bond N1-H···O7 2.04 Å | 0.006
3: H15-N1-C2-O3 179°; N1-C2-C4-N5 -176°; C2-C4-N5-C6 -173°; C4-N5-C6-O7 -3°; N5-C6-C8-C9 15° | 0.019
4: H15-N1-C2-O3 -5°; N1-C2-C4-N5 -68°; C2-C4-N5-C6 84°; C4-N5-C6-O7 -2°; N5-C6-C8-C9 -155°; hydrogen bond N1-H···O7 2.04 Å | 0.024

### NC(=O)c1cccc(C(=O)NCBr)c1

1: H15-N1-C2-O3 8°; N1-C2-C4-C5 -17°; C7-C8-C9-O10 11°; C8-C9-N11-C12 -174°; C9-N11-C12-Br13 88° | 0.000
2: H15-N1-C2-O3 8°; N1-C2-C4-C5 163°; C7-C8-C9-O10 -155°; C8-C9-N11-C12 -171°; C9-N11-C12-Br13 92° | 0.004
3: H15-N1-C2-O3 -161°; N1-C2-C4-C5 16°; C7-C8-C9-O10 6°; C8-C9-N11-C12 -173°; C9-N11-C12-Br13 89° | 0.006
4: H15-N1-C2-O3 -7°; N1-C2-C4-C5 -166°; C7-C8-C9-O10 176°; C8-C9-N11-C12 172°; C9-N11-C12-Br13 -88° | 0.009
5: H15-N1-C2-O3 -10°; N1-C2-C4-C5 -160°; C7-C8-C9-O10 25°; C8-C9-N11-C12 173°; C9-N11-C12-Br13 -85° | 0.025